**Proton affinities (computed, isolated molecules, 298.15 K, from a machine-learned potential, ±0.5 kcal/mol)**

**CC(C)(C)CSSCS(C)(=O)=O**

| ion formed | atom | proton affinity (kcal/mol) |
| --- | --- | --- |
| CC(C)(C)CSSCS(C)(=O)=[OH+] | O | 199.5 |
| CC(C)(C)C[SH+]SCS(C)(=O)=O | S | 198.5 |
| CC(C)(C)CS[SH+]CS(C)(=O)=O | S | 188.8 |

**CC(C)(C)CSSCc1ccc([N+](=O)[O-])cc1**

| ion formed | atom | proton affinity (kcal/mol) |
| --- | --- | --- |
| CC(C)(C)C[SH+]SCc1ccc([N+](=O)[O-])cc1 | S | 193.9 |
| CC(C)(C)CS[SH+]Cc1ccc([N+](=O)[O-])cc1 | S | 192.6 |

**CC(C)CSSCC(=O)O**

| ion formed | atom | proton affinity (kcal/mol) |
| --- | --- | --- |
| CC(C)CSSCC(O)=[OH+] | O | 200.1 |
| CC(C)C[SH+]SCC(=O)O | S | 199.4 |
| CC(C)CS[SH+]CC(=O)O | S | 193.0 |
| CC(C)CSSCC(=O)[OH2+] | O | 183.7 |

**CCCSSCC(=O)O**

| ion formed | atom | proton affinity (kcal/mol) |
| --- | --- | --- |
| CCCSSCC(O)=[OH+] | O | 200.1 |
| CCC[SH+]SCC(=O)O | S | 199.0 |
| CCCS[SH+]CC(=O)O | S | 193.5 |
| CCCSSCC(=O)[OH2+] | O | 183.1 |

**CCCSSCC(F)F**

| ion formed | atom | proton affinity (kcal/mol) |
| --- | --- | --- |
| CCC[SH+]SCC(F)F | S | 194.2 |
| CCCS[SH+]CC(F)F | S | 189.1 |

**CCCSSCCC#N**

| ion formed | atom | proton affinity (kcal/mol) |
| --- | --- | --- |
| CCC[SH+]SCCC#N | S | 196.2 |
| CCCSSCCC#[NH+] | N | 193.2 |
| CCCS[SH+]CCC#N | S | 186.8 |

**CCCSSCS(C)(=O)=O**

| ion formed | atom | proton affinity (kcal/mol) |
| --- | --- | --- |
| CCCSSCS(C)(=O)=[OH+] | O | 197.6 |
| CCC[SH+]SCS(C)(=O)=O | S | 194.8 |
| CCCS[SH+]CS(C)(=O)=O | S | 190.0 |

**CCSSC**

| ion formed | atom | proton affinity (kcal/mol) |
| --- | --- | --- |
| CC[SH+]SC | S | 194.5 |
| CCS[SH+]C | S | 193.9 |

**CCSSCC(=O)O**

| ion formed | atom | proton affinity (kcal/mol) |
| --- | --- | --- |
| CC[SH+]SCC(=O)O | S | 198.2 |
| CCSSCC(O)=[OH+] | O | 197.0 |
| CCS[SH+]CC(=O)O | S | 193.3 |

**CCSSC[SiH3]**

| ion formed | atom | proton affinity (kcal/mol) |
| --- | --- | --- |
| CC[SH+]SC[SiH3] | S | 196.2 |
| CCS[SH+]C[SiH3] | S | 196.0 |

**CN(C)CSSCC1CC1**

| ion formed | atom | proton affinity (kcal/mol) |
| --- | --- | --- |
| C[NH+](C)CSSCC1CC1 | N | 229.6 |

**CN(C)CSSCc1cccs1**

| ion formed | atom | proton affinity (kcal/mol) |
| --- | --- | --- |
| C[NH+](C)CSSCc1cccs1 | N | 233.6 |